Calculated reaction thermochemistry (isolated molecules, 298.15 K, from a machine-learned potential, ±3 kJ/mol)

reaction: type | reaction enthalpy (kJ/mol) | Gibbs energy of reaction (kJ/mol)
O=C(O)CC1CC(=O)OC1=O -> CC1CC(=O)OC1=O + carbon dioxide, O=C=O: loss of carbon dioxide | -27.2 | -74.3
O=C(O)CC1CC(=O)OC1=O + methylamine, CN -> CNC(=O)CC1CC(=O)OC1=O + water, O: condensation of the acid with methylamine | -31.7 | -29.2
O=C(O)CC1CC(=O)OC1=O + chlorine, ClCl -> O=C(O)CC1(Cl)CC(=O)OC1=O + hydrogen chloride, Cl: chlorination of a saturated carbon | -107.7 | -104.6
O=C(O)CC1CC(=O)OC1=O + chlorine, ClCl -> O=C1CC(C(Cl)C(=O)O)C(=O)O1 + hydrogen chloride, Cl: chlorination of a saturated carbon | -100.6 | -97.8
O=C(O)CC1CC(=O)OC1=O + methane, C -> CCC1CC(=O)OC1=O + formic acid, O=CO: exchange of groups with methane | 40.7 | 30.1
O=C(O)CC1CC(=O)OC1=O + methanol, CO -> COC(=O)CC1CC(=O)OC1=O + water, O: esterification with methanol | -22.7 | -17.2
O=C(O)CC1CC(=O)OC1=O + methane, C -> acetic acid, CC(=O)O + CC1CC(=O)OC1=O: exchange of groups with methane | 10.9 | -2.9
O=C1CC(B(O)O)C(=O)O1 + chlorine, ClCl -> O=C1CC(Cl)(B(O)O)C(=O)O1 + hydrogen chloride, Cl: chlorination of a saturated carbon | -96.0 | -93.6
O=C1CC(B(O)O)C(=O)O1 + chlorine, ClCl -> O=C1OC(=O)C(B(O)O)C1Cl + hydrogen chloride, Cl: chlorination of a saturated carbon | -97.6 | -94.8